Molecules relaxed and distorted: calculated positions (Å); atoms in the order of the SMILES, hydrogens last

## C=CO[C@@H](C#CC)/C=C\CC#N

826.0 kJ/mol higher:
C1: at (2.642, 2.056, -0.091)
C2: at (1.881, 1.822, -1.163)
O3: at (1.041, 0.755, -1.378)
C4: at (0.903, -0.257, -0.525)
C5: at (0.307, -0.208, 0.669)
C6: at (-0.195, 0.003, 1.660)
C7: at (-0.939, 0.128, 3.128)
C8: at (0.478, -1.469, -1.262)
C9: at (-0.943, -1.661, -1.528)
C10: at (-1.816, -0.544, -1.334)
C11: at (-2.639, -0.635, -0.255)
N12: at (-3.399, -1.135, 0.877)
H13: at (3.167, 2.781, 0.169)
H14: at (2.939, 1.151, 0.744)
H15: at (1.772, 2.577, -1.784)
H16: at (2.163, -0.805, -0.680)
H17: at (-1.899, -0.319, 2.929)
H18: at (-0.292, -0.413, 3.975)
H19: at (-0.924, 1.188, 3.337)
H20: at (1.022, -2.368, -1.412)
H21: at (-1.293, -2.332, -2.264)
H22: at (-2.598, -0.452, -2.143)
H23: at (-1.239, 0.294, -1.132)

Relaxed:
C1: at (2.639, 1.898, -0.030)
C2: at (1.829, 1.803, -1.084)
O3: at (1.017, 0.767, -1.428)
C4: at (1.086, -0.395, -0.595)
C5: at (0.452, -0.175, 0.711)
C6: at (-0.141, -0.054, 1.754)
C7: at (-0.889, 0.086, 2.998)
C8: at (0.414, -1.525, -1.340)
C9: at (-0.881, -1.564, -1.647)
C10: at (-1.875, -0.479, -1.319)
C11: at (-2.726, -0.849, -0.185)
N12: at (-3.392, -1.139, 0.715)
H13: at (3.228, 2.794, 0.075)
H14: at (2.718, 1.143, 0.735)
H15: at (1.744, 2.593, -1.816)
H16: at (2.140, -0.642, -0.449)
H17: at (-1.915, -0.248, 2.852)
H18: at (-0.435, -0.513, 3.785)
H19: at (-0.901, 1.124, 3.321)
H20: at (1.047, -2.352, -1.629)
H21: at (-1.271, -2.429, -2.168)
H22: at (-2.521, -0.296, -2.178)
H23: at (-1.370, 0.453, -1.078)

## C=C[C@@H](O)C(=O)CCCO

42.2 kJ/mol higher:
C1: at (3.016, 0.403, -1.228)
C2: at (1.830, 0.245, -1.750)
C3: at (0.771, -0.701, -1.174)
O4: at (1.179, -1.348, -0.054)
C5: at (-0.589, 0.022, -0.975)
O6: at (-0.798, 1.076, -1.495)
C7: at (-1.663, -0.696, -0.091)
C8: at (-2.107, 0.180, 1.030)
C9: at (-1.037, 0.300, 2.051)
O10: at (0.271, 0.769, 1.580)
H11: at (3.359, -0.244, -0.403)
H12: at (3.718, 1.040, -1.659)
H13: at (1.449, 0.892, -2.563)
H14: at (0.525, -1.488, -1.975)
H15: at (1.177, -0.706, 0.675)
H16: at (-1.206, -1.632, 0.201)
H17: at (-2.481, -0.915, -0.808)
H18: at (-2.976, -0.222, 1.478)
H19: at (-2.350, 1.154, 0.639)
H20: at (-0.792, -0.674, 2.556)
H21: at (-1.332, 0.959, 2.917)
H22: at (0.109, 1.636, 1.168)

Relaxed:
C1: at (3.020, 0.364, -1.250)
C2: at (1.789, 0.252, -1.743)
C3: at (0.762, -0.694, -1.194)
O4: at (1.171, -1.368, -0.028)
C5: at (-0.586, 0.011, -0.986)
O6: at (-0.828, 1.084, -1.494)
C7: at (-1.631, -0.700, -0.147)
C8: at (-2.082, 0.183, 1.016)
C9: at (-1.020, 0.306, 2.092)
O10: at (0.236, 0.754, 1.580)
H11: at (3.345, -0.244, -0.419)
H12: at (3.726, 1.060, -1.679)
H13: at (1.468, 0.862, -2.577)
H14: at (0.566, -1.476, -1.938)
H15: at (1.167, -0.706, 0.677)
H16: at (-1.253, -1.655, 0.210)
H17: at (-2.478, -0.883, -0.810)
H18: at (-2.982, -0.231, 1.472)
H19: at (-2.341, 1.169, 0.629)
H20: at (-0.811, -0.669, 2.531)
H21: at (-1.356, 0.970, 2.890)
H22: at (0.117, 1.614, 1.167)